# Bond dissociation enthalpies, calculated (gas phase, 298.15 K, from a machine-learned potential, ±0.5 kcal/mol)

## OC(F)(F)c1nnsn1

bond: radicals formed | bond dissociation enthalpy (kcal/mol)
- C-O: hydroxyl radical ([OH]) + F[C](F)c1nnsn1 | 103.6
- C-C: O[C](F)F + [c]1nnsn1 | 106.5
- C-F: O[C](F)c1nnsn1 + fluorine atom ([F]) | 110.8
- O-H: [O]C(F)(F)c1nnsn1 + hydrogen atom ([H]) | 115.7

## OB(O)Cc1cnon1

- C-H: OB(O)[CH]c1cnon1 + hydrogen atom ([H]) | 87.4
- C-B: O[B]O + [CH2]c1cnon1 | 95.5
- C-C: [CH2]B(O)O + [c]1cnon1 | 108.3
- O-H: [O]B(O)Cc1cnon1 + hydrogen atom ([H]) | 114.8
- C-H: OB(O)Cc1[c]non1 + hydrogen atom ([H]) | 119.5
- B-O: hydroxyl radical ([OH]) + O[B]Cc1cnon1 | 149.1

## CCCCCC[N+](=O)[O-]

- C-N: [CH2]CCCCC + O=[N+][O-] | 62.6
- C-C: ethyl radical ([CH2]C) + [CH2]CCC[N+](=O)[O-] | 88.7
- C-C: [CH2]CC + [CH2]CC[N+](=O)[O-] | 89.6
- C-C: methyl radical ([CH3]) + [CH2]CCCC[N+](=O)[O-] | 90.0
- C-C: [CH2]CCC + [CH2]C[N+](=O)[O-] | 90.9
- C-C: [CH2]CCCC + [CH2][N+](=O)[O-] | 91.1
- C-H: CCCCC[CH][N+](=O)[O-] + hydrogen atom ([H]) | 96.4
- C-H: CC[CH]CCC[N+](=O)[O-] + hydrogen atom ([H]) | 98.7
- C-H: C[CH]CCCC[N+](=O)[O-] + hydrogen atom ([H]) | 98.8
- C-H: CCC[CH]CC[N+](=O)[O-] + hydrogen atom ([H]) | 99.3
- C-H: CCCC[CH]C[N+](=O)[O-] + hydrogen atom ([H]) | 99.5
- C-H: [CH2]CCCCC[N+](=O)[O-] + hydrogen atom ([H]) | 101.5

## CCc1ccc2cccnc2c1

- C-C: methyl radical ([CH3]) + [CH2]c1ccc2cccnc2c1 | 77.0
- C-H: C[CH]c1ccc2cccnc2c1 + hydrogen atom ([H]) | 86.5
- C-H: [CH2]Cc1ccc2cccnc2c1 + hydrogen atom ([H]) | 101.6
- C-C: ethyl radical ([CH2]C) + [c]1ccc2cccnc2c1 | 102.6
- C-H: CCc1ccc2cc[c]nc2c1 + hydrogen atom ([H]) | 106.0
- C-H: CCc1ccc2[c]ccnc2c1 + hydrogen atom ([H]) | 112.3
- C-H: CCc1c[c]c2cccnc2c1 + hydrogen atom ([H]) | 112.7
- C-H: CCc1[c]cc2cccnc2c1 + hydrogen atom ([H]) | 112.7
- C-H: CCc1ccc2c[c]cnc2c1 + hydrogen atom ([H]) | 113.4
- C-H: CCc1[c]c2ncccc2cc1 + hydrogen atom ([H]) | 114.8

## CC(=O)OC(C)COC(F)(F)F

- C-C: C[CH]OC(C)=O + [CH2]OC(F)(F)F | 89.3
- C-O: CC([O])=O + C[CH]COC(F)(F)F | 89.6
- C-C: CC(=O)O[CH]COC(F)(F)F + methyl radical ([CH3]) | 90.3
- C-C: methyl radical ([CH3]) + CC(COC(F)(F)F)O[C]=O | 94.9
- C-H: [CH2]C(=O)OC(C)COC(F)(F)F + hydrogen atom ([H]) | 98.6
- C-O: [CH2]C(C)OC(C)=O + [O]C(F)(F)F | 99.0
- C-H: CC(=O)OC(C)[CH]OC(F)(F)F + hydrogen atom ([H]) | 99.1
- C-H: C[C](COC(F)(F)F)OC(C)=O + hydrogen atom ([H]) | 99.2
- C-O: acetyl radical (C[C]=O) + CC([O])COC(F)(F)F | 101.0
- C-H: [CH2]C(COC(F)(F)F)OC(C)=O + hydrogen atom ([H]) | 103.6
- C-O: CC(=O)OC(C)C[O] + F[C](F)F | 104.7
- C-F: CC(=O)OC(C)CO[C](F)F + fluorine atom ([F]) | 128.3

## CN(C)COC(=O)c1cccc(Cl)c1

- C-N: methyl radical ([CH3]) + C[N]COC(=O)c1cccc(Cl)c1 | 82.1
- C-N: C[N]C + [CH2]OC(=O)c1cccc(Cl)c1 | 84.0
- C-O: [CH2]N(C)C + [O]C(=O)c1cccc(Cl)c1 | 86.5
- C-H: [CH2]N(C)COC(=O)c1cccc(Cl)c1 + hydrogen atom ([H]) | 93.9
- C-H: CN(C)[CH]OC(=O)c1cccc(Cl)c1 + hydrogen atom ([H]) | 96.0
- C-Cl: CN(C)COC(=O)c1c[c]ccc1 + chlorine atom ([Cl]) | 96.7
- C-O: CN(C)C[O] + O=[C]c1cccc(Cl)c1 | 101.0
- C-C: CN(C)CO[C]=O + Clc1c[c]ccc1 | 105.6
- C-H: CN(C)COC(=O)c1c[c]cc(Cl)c1 + hydrogen atom ([H]) | 113.1
- C-H: CN(C)COC(=O)c1[c]ccc(Cl)c1 + hydrogen atom ([H]) | 114.5
- C-H: CN(C)COC(=O)c1cc[c]c(Cl)c1 + hydrogen atom ([H]) | 114.6
- C-H: CN(C)COC(=O)c1[c]c(Cl)ccc1 + hydrogen atom ([H]) | 115.5

## C#CCCCC(N)=O

- C-C: C#C[CH2] + [CH2]CC(N)=O | 79.8
- C-C: C#CC[CH2] + [CH2]C(N)=O | 88.3
- C-C: C#CCC[CH2] + N[C]=O | 88.4
- C-H: C#C[CH]CCC(N)=O + hydrogen atom ([H]) | 89.9
- C-H: C#CCC[CH]C(N)=O + hydrogen atom ([H]) | 95.1
- C-N: C#CCCC[C]=O + amino radical ([NH2]) | 99.1
- C-H: C#CC[CH]CC(N)=O + hydrogen atom ([H]) | 100.4
- N-H: C#CCCCC([NH])=O + hydrogen atom ([H]) | 112.3
- C-C: [C]#C + [CH2]CCC(N)=O | 126.4
- C-H: [C]#CCCCC(N)=O + hydrogen atom ([H]) | 132.8

## FC(F)(F)C1=NNCC1

- C-H: FC(F)(F)C1=NNC[CH]1 + hydrogen atom ([H]) | 82.0
- N-H: FC(F)(F)C1=N[N]CC1 + hydrogen atom ([H]) | 89.1
- C-H: FC(F)(F)C1=NN[CH]C1 + hydrogen atom ([H]) | 89.7
- C-C: F[C](F)F + [C]1=NNCC1 | 109.1
- C-F: fluorine atom ([F]) + F[C](F)C1=NNCC1 | 126.4